Torsional energies of C/N=C/COC, calculated (gas phase, the rest relaxed at each angle, atoms numbered as in the SMILES, hydrogens last, machine-learned potential, ±0.004 eV)

C3-C4-O5-C6 angle (degrees)  relative energy (eV)
-120                         0.095
-60                          0.012
0                            0.253
60                           0.012
120                          0.095
180                          0.002